Proton affinities, calculated (gas phase, 298.15 K, from a machine-learned potential, ±1.9 kJ/mol):

**COCC(C)(C)CO**

ion formed	atom	proton affinity (kJ/mol)
C[OH+]CC(C)(C)CO	O	881.5

**CC1CN(O)CCO1**

ion formed	atom	proton affinity (kJ/mol)
CC1C[NH+](O)CCO1	N	896.7
CC1CN(O)CC[OH+]1	O	824.4